## Geometry and vibrations, calculated (isolated molecules, Å, at the energy minimum)

### NCc1cc(C(=O)O)cc(C(F)(F)F)c1, C9H8F3NO2

23
NCc1cc(C(=O)O)cc(C(F)(F)F)c1
C 0.260 -1.574 0.178
C 1.156 -0.540 0.443
F -3.270 1.515 -0.264
C 0.760 0.787 0.338
H 2.740 1.503 0.625
H 2.167 -0.796 0.732
C -2.830 0.361 -0.774
H 1.549 2.215 1.701
F -3.704 -0.589 -0.427
H 0.219 -4.746 0.180
C -1.047 -1.291 -0.203
C 1.722 1.901 0.670
H -0.858 2.102 -0.143
O -0.203 -3.886 0.063
F -2.893 0.476 -2.109
N 1.497 3.063 -0.184
C -0.549 1.071 -0.050
H 2.037 3.851 0.145
H -1.742 -2.091 -0.409
C -1.439 0.037 -0.314
H 1.800 2.868 -1.129
O 1.877 -3.269 0.617
C 0.751 -2.968 0.314

Vibrational wavenumbers, cm⁻¹: 2, 38, 52, 95, 122, 148, 169, 188, 265, 272, 307, 330, 343, 399, 438, 474, 508, 537, 572, 602, 622, 644, 660, 715, 725, 786, 846, 876, 909, 935, 945, 970, 1001, 1017, 1086, 1124, 1135, 1180, 1181, 1192, 1211, 1237, 1279, 1328, 1347, 1355, 1409, 1433, 1486, 1496, 1513, 1655, 1658, 1665, 1801, 3004, 3062, 3193, 3214, 3230, 3511, 3601, 3777
Zero-point energy: 435.9 kJ/mol
Entropy at 298.15 K (vibrations below 60 cm^-1 counted as 60): 490.8 J/(mol K)
Rotational constants (GHz): 0.632, 0.470, 0.285

### NCc1cc(C(N)=O)cc(-c2ccccc2)c1, C14H14N2O

31
NCc1cc(C(N)=O)cc(-c2ccccc2)c1
N 0.208 3.697 2.424
C -1.058 -2.616 -0.786
C -0.022 1.824 0.895
C -0.622 3.005 1.592
H -0.141 -2.941 -0.313
H -1.695 -4.611 -1.238
H 1.347 -1.275 -0.943
C -1.359 -1.252 -0.844
H 3.804 -0.115 1.847
C 0.960 -0.411 -0.416
H -0.222 4.415 2.979
C -3.444 -1.800 -1.946
C 1.850 0.525 0.096
N 4.039 0.605 1.175
C -2.564 -0.857 -1.430
H -3.821 -3.888 -2.283
C -0.425 -0.246 -0.293
O -1.778 3.341 1.410
C -0.904 0.885 0.363
C -3.135 -3.155 -1.883
H 1.049 3.275 2.771
H -1.964 1.047 0.492
C 1.351 1.645 0.760
H -4.369 -1.476 -2.402
H 5.039 0.559 1.032
H -2.803 0.196 -1.497
C -1.939 -3.559 -1.301
H 3.697 1.090 -0.808
H 2.055 2.372 1.141
C 3.337 0.356 -0.084
H 3.528 -0.634 -0.510

Vibrational wavenumbers, cm⁻¹: 38, 48, 52, 72, 89, 127, 158, 191, 234, 279, 280, 292, 321, 349, 396, 412, 433, 457, 488, 540, 558, 584, 620, 630, 636, 672, 710, 713, 769, 783, 851, 855, 860, 900, 922, 931, 943, 950, 990, 1006, 1008, 1013, 1019, 1048, 1070, 1091, 1102, 1111, 1151, 1173, 1178, 1202, 1220, 1272, 1306, 1321, 1326, 1339, 1361, 1389, 1430, 1460, 1479, 1496, 1517, 1537, 1622, 1628, 1646, 1648, 1655, 1660, 1755, 3000, 3060, 3169, 3177, 3182, 3190, 3194, 3198, 3205, 3208, 3500, 3588, 3601, 3735
Zero-point energy: 666.2 kJ/mol
Entropy at 298.15 K (vibrations below 60 cm^-1 counted as 60): 519.1 J/(mol K)
Rotational constants (GHz): 0.672, 0.286, 0.207

### NCc1cc(N)cc(Br)c1, C7H9BrN2

19
NCc1cc(N)cc(Br)c1
C -0.043 -2.191 -0.094
Br -2.640 -2.922 0.759
H -1.098 2.380 -0.846
C 0.973 -1.290 -0.420
N 2.237 -1.759 -0.773
H 0.699 2.580 1.443
N 0.424 2.793 0.493
H -2.490 0.017 0.745
C 0.731 0.082 -0.328
H 1.512 0.791 -0.567
H 2.245 -2.679 -1.181
C -0.778 2.042 0.142
C -0.508 0.559 0.083
C -1.525 -0.337 0.414
H 0.127 -3.257 -0.147
C -1.270 -1.696 0.314
H 2.785 -1.109 -1.312
H -1.620 2.211 0.822
H 0.238 3.785 0.454

Vibrational wavenumbers, cm⁻¹: 44, 134, 163, 181, 222, 229, 268, 290, 296, 396, 475, 510, 541, 555, 610, 633, 697, 828, 838, 861, 869, 899, 970, 1010, 1023, 1081, 1106, 1140, 1177, 1189, 1277, 1318, 1332, 1342, 1425, 1487, 1502, 1514, 1628, 1649, 1659, 1668, 2999, 3055, 3189, 3195, 3200, 3504, 3571, 3594, 3675
Zero-point energy: 400.9 kJ/mol
Entropy at 298.15 K (vibrations below 60 cm^-1 counted as 60): 417.8 J/(mol K)
Rotational constants (GHz): 1.473, 0.509, 0.383